Calculated geometry (isolated molecules, Å, at the energy minimum)

CC/C(=C/c1ccc(F)cc1)C1CC1, C13H15F:

29
CC/C(=C/c1ccc(F)cc1)C1CC1 C13H15F
C 2.985 -0.190 2.084
C 1.584 0.403 2.225
C 0.722 0.125 1.022
C 0.246 1.141 0.283
C -0.545 1.069 -0.955
C -1.551 2.016 -1.178
C -2.326 1.993 -2.331
C -2.068 1.019 -3.276
F -2.806 0.992 -4.400
C -1.067 0.080 -3.111
C -0.309 0.112 -1.947
C 0.458 -1.315 0.737
C -0.926 -1.814 0.447
C -0.280 -2.136 1.765
H 3.491 0.221 1.211
H 3.589 0.028 2.963
H 2.941 -1.273 1.971
H 1.110 -0.024 3.113
H 1.653 1.480 2.380
H 0.450 2.147 0.636
H -1.737 2.775 -0.430
H -3.111 2.714 -2.502
H -0.887 -0.653 -3.883
H 0.485 -0.607 -1.813
H 1.261 -1.843 0.235
H -1.721 -1.084 0.449
H -1.040 -2.608 -0.276
H 0.053 -3.148 1.942
H -0.655 -1.619 2.636

Rotational constants (GHz): 1.520, 0.343, 0.313

CC/C(=C\c1ccc(F)cc1)C1CC1, C13H15F:

29
CC/C(=C\c1ccc(F)cc1)C1CC1 C13H15F
C -0.423 -2.169 -1.792
C 0.273 -1.654 -0.531
C -0.622 -0.800 0.327
C -0.509 0.532 0.458
C 0.467 1.428 -0.184
C 1.011 2.477 0.566
C 1.930 3.362 0.019
C 2.294 3.198 -1.305
F 3.181 4.050 -1.847
C 1.764 2.193 -2.092
C 0.848 1.314 -1.525
C -1.661 -1.559 1.078
C -2.210 -1.095 2.391
C -1.272 -2.271 2.349
H -0.788 -1.345 -2.405
H 0.261 -2.766 -2.394
H -1.279 -2.796 -1.542
H 1.173 -1.105 -0.803
H 0.589 -2.512 0.068
H -1.191 1.024 1.143
H 0.713 2.595 1.599
H 2.359 4.167 0.598
H 2.059 2.113 -3.128
H 0.407 0.547 -2.144
H -2.356 -2.106 0.453
H -1.826 -0.176 2.807
H -3.253 -1.284 2.594
H -1.671 -3.257 2.532
H -0.266 -2.106 2.708

Rotational constants (GHz): 1.513, 0.324, 0.279